Vibrations of CN(C)c1ccc2nc(C#N)ncc2c1[N+](=O)[O-], C11H9N5O2 (computed, isolated molecules, harmonic)

Harmonic vibrations (cm^-1): 46, 71, 81, 100, 124, 129, 172, 188, 201, 209, 235, 253, 282, 318, 357, 376, 397, 440, 464, 471, 516, 541, 571, 579, 609, 632, 703, 724, 762, 773, 811, 831, 851, 906, 953, 970, 994, 1010, 1060, 1098, 1136, 1153, 1176, 1193, 1232, 1272, 1292, 1318, 1357, 1378, 1404, 1419, 1446, 1459, 1466, 1488, 1505, 1515, 1517, 1520, 1560, 1574, 1592, 1610, 1671, 2294, 3012, 3034, 3103, 3108, 3132, 3144, 3208, 3210, 3228
Zero-point energy: 123.7 kcal/mol
Entropy at 298.15 K (vibrations below 60 cm^-1 counted as 60): 518.2 J/(mol K)
Rotational constants (GHz): 0.965, 0.267, 0.216